**Computed electron affinities of radicals (gas phase, 298.15 K, machine-learned potential, ±0.5 kcal/mol)**

radical: anion | electron affinity (kcal/mol)
COCC(=O)OCC[NH]: COCC(=O)OCC[NH-] | 26.4
CO[CH]C(=O)OCCN: CO[CH-]C(=O)OCCN | 34.7
COC(=O)[CH]S: COC(=O)[CH-]S | 38.0
CO[CH]C(=O)OCF: CO[CH-]C(=O)OCF | 39.7
CO[CH]C(=O)OCC=O: CO[CH-]C(=O)OCC=O | 41.3
CO[CH]C(=O)OCCO: CO[CH-]C(=O)OCCO | 41.7
CO[CH]C(=O)OCC#N: CO[CH-]C(=O)OCC#N | 43.3
COCC(=O)O[CH]C#N: COCC(=O)O[CH-]C#N | 43.5
COCC(=O)O[CH]C=O: COCC(=O)O[CH-]C=O | 48.7
COC(=O)C[S]: COC(=O)C[S-] | 54.7
COCC(=O)OCC[O]: COCC(=O)OCC[O-] | 54.7